Effects of one substituent, computed (gas phase, 298.15 K, machine-learned potential, ±2 kJ/mol)

Bond dissociation enthalpy:

substituent: molecule, product, bond dissociation enthalpy (kJ/mol)
amino: N#CCOC(=O)c1cccc(N)c1, N#C[CH]OC(=O)c1cccc(N)c1 + [H], 376.7
ethyl: CCc1cccc(C(=O)OCC#N)c1, CCc1cccc(C(=O)O[CH]C#N)c1 + [H], 377.0
methoxy: COc1cccc(C(=O)OCC#N)c1, COc1cccc(C(=O)O[CH]C#N)c1 + [H], 377.1
phenyl: N#CCOC(=O)c1cccc(-c2ccccc2)c1, N#C[CH]OC(=O)c1cccc(-c2ccccc2)c1 + [H], 377.2
acetamido: CC(=O)Nc1cccc(C(=O)OCC#N)c1, CC(=O)Nc1cccc(C(=O)O[CH]C#N)c1 + [H], 377.4
hydroxy: N#CCOC(=O)c1cccc(O)c1, N#C[CH]OC(=O)c1cccc(O)c1 + [H], 377.5
trifluoromethyl: N#CCOC(=O)c1cccc(C(F)(F)F)c1, N#C[CH]OC(=O)c1cccc(C(F)(F)F)c1 + [H], 378.9
nitro: N#CCOC(=O)c1cccc([N+](=O)[O-])c1, N#C[CH]OC(=O)c1cccc([N+](=O)[O-])c1 + [H], 379.8

Deprotonation enthalpy:

substituent: molecule, product, deprotonation enthalpy (kJ/mol)
nitro: CC(CF)C[N+](=O)[O-], CC([CH-][N+](=O)[O-])CF, 1462.3
formyl: CC(CF)CC=O, CC([CH-]C=O)CF, 1506.6
acetyl: CC(=O)CC(C)CF, CC(=O)[CH-]C(C)CF, 1508.0
methylsulfonyl: CC(CF)CS(C)(=O)=O, CC([CH-]S(C)(=O)=O)CF, 1509.8
carboxy: CC(CF)CC(=O)O, CC([CH-]C(=O)O)CF, 1512.8
methoxycarbonyl: COC(=O)CC(C)CF, COC(=O)[CH-]C(C)CF, 1524.7
cyano: CC(CF)CC#N, CC([CH-]C#N)CF, 1538.3
carbamoyl: CC(CF)CC(N)=O, CC([CH-]C(N)=O)CF, 1541.9

methylsulfonyl: CS(=O)(=O)c1ccc2nc(F)[nH]c2c1, CS(=O)(=O)c1ccc2nc(F)[n-]c2c1, 1334.7
carbamoyl: NC(=O)c1ccc2nc(F)[nH]c2c1, NC(=O)c1ccc2nc(F)[n-]c2c1, 1358.4
benzyl: Fc1nc2ccc(Cc3ccccc3)cc2[nH]1, Fc1nc2ccc(Cc3ccccc3)cc2[n-]1, 1379.8
hydroxy: Oc1ccc2nc(F)[nH]c2c1, Oc1ccc2nc(F)[n-]c2c1, 1386.6
tert-butyl: CC(C)(C)c1ccc2nc(F)[nH]c2c1, CC(C)(C)c1ccc2nc(F)[n-]c2c1, 1388.1
isopropyl: CC(C)c1ccc2nc(F)[nH]c2c1, CC(C)c1ccc2nc(F)[n-]c2c1, 1388.2
methoxy: COc1ccc2nc(F)[nH]c2c1, COc1ccc2nc(F)[n-]c2c1, 1388.5
ethyl: CCc1ccc2nc(F)[nH]c2c1, CCc1ccc2nc(F)[n-]c2c1, 1389.1